## Computed isomers (isolated molecules, 298.15 K)

### C4H6O4 (±1.5 kJ/mol)

| isomer | ΔH relative to the lowest isomer listed (kJ/mol) |
| --- | --- |
| O=C(O)[C@@H]1COCO1 | 0.0 |
| O=C(O)C[C@@H]1COO1 | 266.2 |
| COC(=O)[C@@H]1COO1 | 333.4 |

### C11H10N2O3S (±3 kJ/mol)

| isomer | ΔH relative to the lowest isomer listed (kJ/mol) |
| --- | --- |
| CS(=O)(=O)c1ccc2ccc(C(N)=O)nc2c1 | 0.0 |
| CS(=O)(=O)c1ccc2ccc(C(N)=O)cc2n1 | 21.2 |
| CS(=O)(=O)c1nccc(Oc2ccccc2)n1 | 145.8 |
| N#CCCC(=S)OCc1ccc([N+](=O)[O-])cc1 | 377.1 |
| C[S@@](=O)c1ccc(-c2ccc([N+](=O)[O-])cc2)[nH]1 | 391.5 |

### C17H16O2S (±1.3 kJ/mol)

| isomer | ΔH relative to the lowest isomer listed (kJ/mol) |
| --- | --- |
| CO[C@@]1(C=O)S[C@@H]1/C=C/Cc1cccc2ccccc12 | 0.0 |
| CO[C@@]1(C=O)S[C@@H]1/C=C\Cc1cccc2ccccc12 | 2.5 |
| CO[C@@]1(C=O)S[C@H]1/C=C/Cc1cccc2ccccc12 | 3.4 |
| CO[C@@]1(C=O)S[C@H]1/C=C\Cc1cccc2ccccc12 | 5.1 |

### C6H7ClO4 (±0.9 kJ/mol)

| isomer | ΔH relative to the lowest isomer listed (kJ/mol) |
| --- | --- |
| COC(=O)[C@@H]1C[C@@H](Cl)C(=O)O1 | 0.0 |
| COC(=O)[C@@H]1C[C@H](Cl)C(=O)O1 | 0.9 |